Enthalpies of isomers, calculated (isolated molecules, 298.15 K)

C6H8O4 (±0.2 kcal/mol)

isomer: enthalpy above the lowest of these (kcal/mol)
CC(=O)O/C=C\CC(=O)O: 0.0
CC(=O)O/C=C/CC(=O)O: 0.5

C7H10N2O (±0.5 kcal/mol)

CC(=O)NC/C=C/CC#N: 0.0
N#CCC[C@H](C#N)CCO: 4.4
C/N=C(\CCC#N)C(C)=O: 9.5
C/N=C(\CC#N)CC(C)=O: 10.0
COCC[C@H](C#N)CC#N: 15.3
C=CC/C(=N\CC#N)OC: 28.2
C=CC/N=C(\CC#N)OC: 28.4
C#CCC/C(=N\C)C(N)=O: 28.9
C#CC/C(CC(N)=O)=N/C: 31.1
C#CC/C(=N\C)NC(C)=O: 31.9
C#CC/C=N/CNC(C)=O: 35.2
C#CC/N=C/CNC(C)=O: 36.8

C4H7NOS (±0.17 kcal/mol)

CS/C=N/C(C)=O: 0.0
CS/C=N\C(C)=O: 3.9

C11H12N4OS (±0.3 kcal/mol)

O[C@H](c1cnc2ncncc2n1)[C@H]1CCSC1: 0.0
O[C@H](c1cnc2ncncc2n1)[C@@H]1CCSC1: 0.1